Reaction energies, computed (gas phase, 298.15 K, from a machine-learned potential, ±0.6 kcal/mol)

reaction: type, heat of reaction (kcal/mol)
NC(Br)C(=O)OCO = NC(Br)C(=O)OC=O + hydrogen ([H][H]): loss of hydrogen from the alcohol, 15.9
NC(Br)C(=O)OCO + chlorine (ClCl) = NC(Cl)(Br)C(=O)OCO + hydrogen chloride (Cl): chlorination of a saturated carbon, -21.8